# Bond lengths and angles, computed (isolated molecules, atoms numbered as in the SMILES, hydrogens last)

## CC1CC[C@H]2CSC[C@@H]2CC1

bond	length (Å)
C1-C2	1.525
C2-C3	1.535
C3-C4	1.531
C4-C5	1.525
C5-C6	1.523
C6-S7	1.824
S7-C8	1.825
C8-C9	1.523
C9-C10	1.525
C10-C11	1.530
C11-C2	1.533
C9-C5	1.526
C1-H12	1.092
C1-H13	1.090
C1-H14	1.091
C2-H15	1.094
C3-H16	1.092
C3-H17	1.093
C4-H18	1.092
C4-H19	1.095
C5-H20	1.097
C6-H21	1.091
C6-H22	1.088
C8-H23	1.091
C8-H24	1.088
C9-H25	1.097
C10-H26	1.092
C10-H27	1.095
C11-H28	1.095
C11-H29	1.092

angle	value (degrees)
C1-C2-C3	110.8
C1-C2-C11	108.9
C3-C2-C11	115.1
C2-C3-C4	116.2
C3-C4-C5	112.3
C4-C5-C6	113.2
C4-C5-C9	115.5
C6-C5-C9	105.1
C5-C6-S7	106.0
C6-S7-C8	93.5
S7-C8-C9	106.0
C8-C9-C10	113.3
C8-C9-C5	105.0
C10-C9-C5	115.5

## C[C@H]1CC[C@H]2CSC[C@H]2CC1

bond	length (Å)
C1-C2	1.524
C2-C3	1.532
C3-C4	1.526
C4-C5	1.531
C5-C6	1.527
C6-S7	1.827
S7-C8	1.821
C8-C9	1.529
C9-C10	1.530
C10-C11	1.528
C11-C2	1.532
C9-C5	1.539
C1-H12	1.090
C1-H13	1.092
C1-H14	1.091
C2-H15	1.095
C3-H16	1.093
C3-H17	1.094
C4-H18	1.092
C4-H19	1.091
C5-H20	1.095
C6-H21	1.088
C6-H22	1.089
C8-H23	1.088
C8-H24	1.090
C9-H25	1.095
C10-H26	1.093
C10-H27	1.093
C11-H28	1.094
C11-H29	1.092

angle	value (degrees)
C1-C2-C3	109.4
C1-C2-C11	111.2
C3-C2-C11	113.4
C2-C3-C4	116.3
C3-C4-C5	115.5
C4-C5-C6	110.9
C4-C5-C9	113.7
C6-C5-C9	103.2
C5-C6-S7	105.9
C6-S7-C8	93.4
S7-C8-C9	106.3
C8-C9-C10	112.7
C8-C9-C5	106.0
C10-C9-C5	118.2

## C[C@@H]1CC[C@H]2CSC[C@H]2CC1

bond	length (Å)
C1-C2	1.525
C2-C3	1.528
C3-C4	1.527
C4-C5	1.531
C5-C6	1.527
C6-S7	1.822
S7-C8	1.818
C8-C9	1.531
C9-C10	1.533
C10-C11	1.530
C11-C2	1.532
C9-C5	1.533
C1-H12	1.090
C1-H13	1.092
C1-H14	1.090
C2-H15	1.097
C3-H16	1.096
C3-H17	1.093
C4-H18	1.094
C4-H19	1.092
C5-H20	1.094
C6-H21	1.089
C6-H22	1.088
C8-H23	1.090
C8-H24	1.088
C9-H25	1.094
C10-H26	1.091
C10-H27	1.094
C11-H28	1.095
C11-H29	1.093

angle	value (degrees)
C1-C2-C3	109.3
C1-C2-C11	110.2
C3-C2-C11	114.7
C2-C3-C4	116.8
C3-C4-C5	112.4
C4-C5-C6	113.8
C4-C5-C9	113.2
C6-C5-C9	105.1
C5-C6-S7	107.3
C6-S7-C8	93.4
S7-C8-C9	107.4
C8-C9-C10	110.8
C8-C9-C5	106.6
C10-C9-C5	115.9

## O=C(O)c1nnnn1CCO

bond	length (Å)
O1=C2	1.203
C2-O3	1.328
C2-C4	1.483
C4:N5	1.317
N5:N6	1.349
N6:N7	1.295
N7:N8	1.340
N8-C9	1.454
C9-C10	1.521
C10-O11	1.407
N8:C4	1.337
O3-H12	0.971
C9-H13	1.087
C9-H14	1.087
C10-H15	1.088
C10-H16	1.094
O11-H17	0.962

angle	value (degrees)
O1-C2-O3	123.1
O1-C2-C4	123.8
O3-C2-C4	113.1
C2-C4-N5	123.1
C2-C4-N8	127.8
N5-C4-N8	109.0
C4-N5-N6	105.8
N5-N6-N7	110.4
N6-N7-N8	107.2
N7-N8-C9	121.3
N7-N8-C4	107.5
C9-N8-C4	131.0
N8-C9-C10	111.1
C9-C10-O11	112.4